**Calculated reaction energies (isolated molecules, 298.15 K, machine-learned potential, ±0.03 eV)**

| reaction | type | reaction enthalpy (eV) | ΔG (eV) |
| --- | --- | --- | --- |
| CC(C)C1CCC(C(=O)O)C1 + CN ⇌ CNC(=O)C1CCC(C(C)C)C1 + O | condensation of the acid with methylamine | -0.270 | -0.249 |
| CC(C)C1CCC(C(=O)O)C1 + C ⇌ CC1CCC(C(=O)O)C1 + CCC | exchange of groups with methane | 0.181 | 0.081 |